Isomers (calculated, gas phase, 298.15 K)

C14H19N (±0.2 kcal/mol):

| isomer | enthalpy above the lowest of these (kcal/mol) |
| --- | --- |
| Cc1ccc(/C=C\C=N/C(C)(C)C)cc1 | 9.2 |
| Cc1ccc(/C=C/C=N\C(C)(C)C)cc1 | 5.9 |
| Cc1ccc(/C=C\C=N\C(C)(C)C)cc1 | 2.9 |
| Cc1ccc(/C=C/C=N/C(C)(C)C)cc1 | 0.0 |

C14H19ClFN3O5 (±0.3 kcal/mol):

| isomer | enthalpy above the lowest of these (kcal/mol) |
| --- | --- |
| O=C(Oc1cc[nH]c1C[C@@H]1CNCO[C@@H]1F)[C@H]1O[C@@H](Cl)C[C@H]1NO | 3.3 |
| O=C(Oc1cc[nH]c1C[C@@H]1CNCO[C@@H]1F)[C@@H]1O[C@@H](Cl)C[C@@H]1NO | 1.6 |
| O=C(Oc1cc[nH]c1C[C@@H]1CNCO[C@@H]1F)[C@H]1O[C@@H](Cl)C[C@@H]1NO | 0.1 |
| O=C(Oc1cc[nH]c1C[C@@H]1CNCO[C@@H]1F)[C@@H]1O[C@H](Cl)C[C@@H]1NO | 0.0 |

C7H11NO3 (±0.2 kcal/mol):

| isomer | enthalpy above the lowest of these (kcal/mol) |
| --- | --- |
| C=CO[C@@H](/C=C/N)OC(C)=O | 1.9 |
| C=CO[C@@H](/C=C\N)OC(C)=O | 0.0 |

C8H13NO2S (±0.5 kcal/mol):

| isomer | enthalpy above the lowest of these (kcal/mol) |
| --- | --- |
| C#CC1(S(C)(=O)=O)CCNCC1 | 58.9 |
| O/N=C/[C@@H]1CS[C@H]2COCC[C@@H]12 | 52.1 |
| COCN(C)COc1cccs1 | 48.4 |
| NC(=O)[C@@H]1COC[C@H]2CSC[C@H]21 | 0.0 |

C6H11NO5S (±0.6 kcal/mol):

| isomer | enthalpy above the lowest of these (kcal/mol) |
| --- | --- |
| C[C@@H](C[N+](=O)[O-])OC(=O)C[S@](C)=O | 80.0 |
| CC(=O)[C@@H](N)C(=O)OCS(C)(=O)=O | 18.5 |
| COC(=O)CNS(=O)(=O)CC(C)=O | 13.1 |
| CC(=O)CNS(=O)(=O)COC(C)=O | 10.3 |
| CC(=O)CNC(=O)OCS(C)(=O)=O | 7.5 |
| CS(=O)(=O)[C@@H](O)CC(=O)CC(N)=O | 3.8 |
| CC(=O)OCC(=O)NCS(C)(=O)=O | 0.4 |
| CN(CS(C)(=O)=O)C(=O)CC(=O)O | 0.0 |

C5H9NOSSi (±0.4 kcal/mol):

| isomer | enthalpy above the lowest of these (kcal/mol) |
| --- | --- |
| N#CCCOC(=S)C[SiH3] | 39.3 |
| N#CCCSC(=O)C[SiH3] | 25.7 |
| NCO[SiH2]c1cccs1 | 0.0 |

C5H7NO5 (±0.2 kcal/mol):

| isomer | enthalpy above the lowest of these (kcal/mol) |
| --- | --- |
| O=C(O)[C@@H](C[N+](=O)[O-])[C@@H]1CO1 | 1.0 |
| O=C(O)[C@@H](C[N+](=O)[O-])[C@H]1CO1 | 0.0 |

C12H21NOS (±0.7 kcal/mol):

| isomer | enthalpy above the lowest of these (kcal/mol) |
| --- | --- |
| C[C@@]12C[C@@H]3CC[C@@H]3C[C@H]1[C@@H](NO)CCS2 | 42.2 |
| C1C[C@@H]2CSCC[C@H]2[C@H](NC2CC2)CO1 | 32.7 |
| CO[C@@H]1CC[C@@H]2[C@H]3CS[C@H]3CCN[C@H]2C1 | 21.0 |
| C1CO[C@@]2(C[C@@H]3CCNC3)CSC[C@H]2C1 | 6.8 |
| CN[C@@H]1CO[C@@H]2CC[C@@H]3CCSC[C@]32C1 | 5.8 |
| C1CC[C@@H]2[C@H]3NCOC[C@@H]3CC[C@H]2SC1 | 0.0 |